# Calculated geometry (isolated molecules, Å, at the energy minimum)

## C=C[C@@H]1CCC[C@@H](CCO)[C@@H]1C#Cc1c[nH]nn1, C14H19N3O

37
C14H19N3O
C -0.4580 1.5675 -1.5369
H 2.7188 1.8670 1.2411
C -0.0531 -2.8043 1.6947
C 1.0530 -0.8479 0.5167
H 0.2246 -1.5546 -1.3279
C -3.2475 0.0328 0.9008
H -2.8011 3.1877 -2.5157
H 0.7646 -0.1579 1.3144
H 3.6460 -0.7584 1.5844
C 1.2364 -2.2445 1.1077
H 2.1373 0.5420 -0.7251
C -1.7809 3.5134 -2.4474
C -0.2953 0.4503 -1.1070
C -1.4106 -1.4299 0.0506
C 3.3956 0.0727 0.9271
C -0.6320 2.8865 -2.0271
N -0.0463 4.8977 -2.6106
C -2.0360 -0.5005 1.0486
C -0.0842 -0.8737 -0.5249
H -1.9021 5.5165 -3.1567
N 0.4074 3.7753 -2.1439
H -2.1095 -1.5286 -0.7839
H 1.5893 -2.9132 0.3139
H -3.6698 0.6896 1.6477
H -3.8458 -0.1743 0.0224
C -1.1598 -2.8199 0.6476
O 2.9396 1.1081 1.7859
H 2.0153 -2.2229 1.8710
H 0.1144 -3.8147 2.0701
H 2.7751 -1.0929 -0.7590
N -1.3664 4.7471 -2.7970
H -0.8711 -3.4982 -0.1611
H 4.3139 0.3742 0.4158
H -0.3570 -2.1999 2.5524
C 2.3502 -0.3287 -0.0995
H -2.0895 -3.2013 1.0717
H -1.4653 -0.2622 1.9391

Rotational constants (GHz): 0.563, 0.244, 0.187

## C=C[C@@H]1CCC[C@H](CCO)[C@H]1C#Cc1c[nH]nn1, C14H19N3O

37
C14H19N3O
C -0.4469 -0.6882 -0.2824
H 1.5587 0.9063 0.3563
H 2.4600 -1.5498 -1.4891
C -0.5443 0.7476 -0.0294
H -1.2697 1.1869 -0.7266
H -3.2183 0.7725 0.9358
H -1.9814 -1.0434 3.0699
H -1.3770 -4.7055 -0.2286
C -2.7396 -0.6105 2.4302
C -0.4274 -4.4042 -0.6273
C -0.2661 -1.8728 -0.4349
C 0.8244 1.4287 -0.2635
H 0.5543 1.8431 -2.3632
H -1.8248 2.9587 1.1131
C 1.6938 0.0386 -2.3073
H 2.1924 2.0306 -1.7703
C -1.1049 2.4496 1.7631
H -1.4663 2.5620 2.7862
C 1.3110 1.3862 -1.7159
N 1.4039 -3.3736 -1.3470
H 0.0959 3.4351 -0.5132
H -3.7446 -0.9984 2.5146
C -1.0775 0.9636 1.4095
C 0.1743 -3.1771 -0.7668
H 0.4209 -6.2668 -1.2148
H -0.3876 0.4553 2.0910
N 1.5788 -4.6414 -1.5645
H 0.8140 -0.5894 -2.4430
H 0.9698 2.6058 2.2882
C 0.2683 3.0785 1.5949
N 0.4776 -5.2675 -1.1325
H 2.1251 0.2145 -3.2984
H 1.7536 3.3334 0.0503
O 2.6413 -0.6020 -1.4733
H 0.2343 4.1388 1.8494
C 0.7616 2.8943 0.1695
C -2.4379 0.3602 1.5701

Rotational constants (GHz): 0.632, 0.265, 0.196

## C=C[C@@H]1CCC[C@@](CO)(C(=O)O)[C@@H]1NN, C10H18N2O3

33
C10H18N2O3
H 3.1515 -0.7083 2.0556
N -1.8063 -0.9272 1.9584
C -0.8030 -0.0262 -2.2064
H 3.0045 -2.5122 2.4134
H -0.5437 2.5477 -1.3267
H -0.7136 -1.5483 -0.1040
H 1.3443 -2.7678 0.6837
C 1.2471 -0.6886 -0.0096
H 3.0125 0.5383 0.0207
O -0.4716 -1.1327 -2.5482
N -0.6022 -0.2539 1.5566
C -2.3630 0.7521 -0.4703
O -1.1785 0.9098 -3.1055
H -0.3295 2.1779 0.3835
C 1.3729 1.6745 -0.8156
C -0.2818 -0.5781 0.1618
H -1.5987 -1.8687 2.2790
C -0.1311 1.8194 -0.6292
H -2.1943 -0.4160 2.7400
H 1.3991 -1.0096 -1.0434
O -3.1623 -0.4041 -0.5308
H -1.1463 0.4741 -3.9663
H 1.8556 2.6428 -0.6794
C -0.8776 0.4879 -0.7814
H 1.5938 1.3527 -1.8381
H 0.1655 -0.5735 2.1364
H -2.9712 -0.8794 0.2908
C 2.6860 -1.6585 1.8327
H -2.7510 1.4583 -1.2023
H 1.7934 1.0275 1.1892
C 1.9384 0.6586 0.1697
C 1.7728 -1.7867 0.8690
H -2.4115 1.2183 0.5168

Rotational constants (GHz): 0.806, 0.538, 0.430

## C=C[C@@H]1CCC[C@@](CO)(C(=O)O)[C@H]1NN, C10H18N2O3

33
C10H18N2O3
C -1.6120 0.9486 -1.7188
H -2.1704 0.4105 -2.4855
N -0.5750 2.8175 0.2733
H -2.3374 1.4870 -1.1024
C 0.2321 0.5555 0.0412
O -2.3910 -0.1195 0.9893
H 2.1794 -2.2661 0.4544
C 2.2031 -0.2715 3.0138
H -0.0205 -2.7929 -0.5134
H 1.5700 -1.0118 3.4865
H -0.4482 2.4508 -1.6883
H -0.8587 1.3112 1.5901
H -0.1623 3.6000 0.7624
H 2.9901 0.1639 3.6121
H -3.0922 -0.6623 1.3735
H -1.5818 2.9230 0.3378
C 0.6528 -2.1418 -1.0739
N -0.1457 1.6289 0.9492
H 2.6582 0.8374 1.2983
H -0.9185 -1.5616 -2.4325
C 0.9847 -0.5200 0.8417
O -2.4090 -1.8941 -0.3595
H 0.2679 -1.0731 1.4617
H 0.9469 1.0000 -0.6569
C -1.9307 -0.8269 -0.0786
C 2.0124 0.0887 1.7463
C -0.8562 -0.0989 -0.8603
O -0.7480 1.8374 -2.3773
H 0.4829 -0.4972 -2.4615
H 1.1712 -2.7719 -1.7976
C 1.6551 -1.5046 -0.1236
C -0.1631 -1.0863 -1.8069
H 2.4141 -0.9599 -0.6947

Rotational constants (GHz): 0.712, 0.552, 0.462